Electron affinities of radicals, calculated (isolated molecules, 298.15 K, ±0.5 kcal/mol):

| radical | anion | electron affinity (kcal/mol) |
| --- | --- | --- |
| [O]C1CCC(O)CC1O | [O-]C1CCC(O)CC1O | 58.1 |
| [O]C1CCC(O)C(O)C1 | [O-]C1CCC(O)C(O)C1 | 62.6 |
| [CH2]S(=O)(=O)c1cc(C(=O)OC)c(C(F)(F)F)o1 | [CH2-]S(=O)(=O)c1cc(C(=O)OC)c(C(F)(F)F)o1 | 67.7 |
| [O]C1CC(O)CCC1O | [O-]C1CC(O)CCC1O | 70.1 |